Bond strengths (computed, gas phase, 298.15 K, from a machine-learned potential, ±0.5 kcal/mol)

C#CC1CC(OC)OC1=O

bond,radicals formed,bond dissociation enthalpy (kcal/mol)
C-H,[C]#CC1CC(OC)OC1=O + [H],133.9
C-C,[C]#C + COC1C[CH]C(=O)O1,117.2
C-H,C#CC1[CH]C(OC)OC1=O + [H],102.8
C-H,C#CC1CC(O[CH2])OC1=O + [H],98.6
C-H,C#CC1C[C](OC)OC1=O + [H],98.6
C-O,C#CC1C[CH]OC1=O + C[O],92.6
C-O,C#CC1CC([O])OC1=O + [CH3],86.4
C-H,C#C[C]1CC(OC)OC1=O + [H],84.0

C#CC1CC(S(C)(=O)=O)OC1=O

bond,radicals formed,bond dissociation enthalpy (kcal/mol)
C-H,[C]#CC1CC(S(C)(=O)=O)OC1=O + [H],134.0
C-C,[C]#C + CS(=O)(=O)C1C[CH]C(=O)O1,116.9
C-H,C#CC1CC(S([CH2])(=O)=O)OC1=O + [H],105.0
C-H,C#CC1[CH]C(S(C)(=O)=O)OC1=O + [H],100.4
C-H,C#CC1C[C](S(C)(=O)=O)OC1=O + [H],99.6
C-H,C#C[C]1CC(S(C)(=O)=O)OC1=O + [H],84.2
C-S,C#CC1CC([S](=O)=O)OC1=O + [CH3],73.3
C-S,C#CC1C[CH]OC1=O + C[S](=O)=O,68.8